**Bond lengths and angles, computed (gas phase, atoms numbered as in the SMILES, hydrogens last)**

**CC(=O)CN[C@H](C(N)=O)C(=O)O**

| bond | length (Å) |
| --- | --- |
| C1-C2 | 1.505 |
| C2=O3 | 1.209 |
| C2-C4 | 1.524 |
| C4-N5 | 1.447 |
| N5-C6 | 1.448 |
| C6-C7 | 1.539 |
| C7-N8 | 1.347 |
| C7=O9 | 1.214 |
| C6-C10 | 1.532 |
| C10=O11 | 1.205 |
| C10-O12 | 1.326 |

| angle | value (degrees) |
| --- | --- |
| C1-C2-O3 | 122.8 |
| C1-C2-C4 | 116.1 |
| O3-C2-C4 | 121.1 |
| C2-C4-N5 | 115.2 |
| C4-N5-C6 | 114.7 |
| N5-C6-C7 | 109.0 |
| N5-C6-C10 | 110.8 |
| C7-C6-C10 | 110.1 |
| C6-C7-N8 | 114.6 |
| C6-C7-O9 | 120.5 |
| N8-C7-O9 | 124.9 |
| C6-C10-O11 | 122.6 |
| C6-C10-O12 | 113.7 |
| O11-C10-O12 | 123.7 |

**CC(=O)CN[C@H](CC#N)C(=O)O**

| bond | length (Å) |
| --- | --- |
| C1-C2 | 1.498 |
| C2=O3 | 1.212 |
| C2-C4 | 1.523 |
| C4-N5 | 1.455 |
| N5-C6 | 1.458 |
| C6-C7 | 1.537 |
| C7-C8 | 1.461 |
| C8#N9 | 1.156 |
| C6-C10 | 1.533 |
| C10=O11 | 1.199 |
| C10-O12 | 1.335 |

| angle | value (degrees) |
| --- | --- |
| C1-C2-O3 | 123.4 |
| C1-C2-C4 | 116.5 |
| O3-C2-C4 | 120.0 |
| C2-C4-N5 | 114.0 |
| C4-N5-C6 | 117.2 |
| N5-C6-C7 | 119.5 |
| N5-C6-C10 | 109.8 |
| C7-C6-C10 | 110.6 |
| C6-C7-C8 | 114.0 |
| C7-C8-N9 | 177.8 |
| C6-C10-O11 | 123.0 |
| C6-C10-O12 | 113.7 |
| O11-C10-O12 | 123.2 |

**CC(=O)CN[C@H](CCO)C(=O)O**

| bond | length (Å) |
| --- | --- |
| C1-C2 | 1.502 |
| C2=O3 | 1.211 |
| C2-C4 | 1.524 |
| C4-N5 | 1.450 |
| N5-C6 | 1.465 |
| C6-C7 | 1.529 |
| C7-C8 | 1.526 |
| C8-O9 | 1.410 |
| C6-C10 | 1.529 |
| C10=O11 | 1.206 |
| C10-O12 | 1.330 |

| angle | value (degrees) |
| --- | --- |
| C1-C2-O3 | 123.0 |
| C1-C2-C4 | 116.6 |
| O3-C2-C4 | 120.4 |
| C2-C4-N5 | 113.7 |
| C4-N5-C6 | 112.7 |
| N5-C6-C7 | 109.8 |
| N5-C6-C10 | 108.4 |
| C7-C6-C10 | 111.6 |
| C6-C7-C8 | 115.4 |
| C7-C8-O9 | 114.0 |
| C6-C10-O11 | 123.1 |
| C6-C10-O12 | 114.4 |
| O11-C10-O12 | 122.4 |

**CC(=O)N[C@H](C(=O)O)[S@](C)=O**

| bond | length (Å) |
| --- | --- |
| C1-C2 | 1.501 |
| C2=O3 | 1.231 |
| C2-N4 | 1.351 |
| N4-C5 | 1.445 |
| C5-C6 | 1.529 |
| C6=O7 | 1.206 |
| C6-O8 | 1.316 |
| C5-S9 | 1.851 |
| S9-C10 | 1.796 |
| S9=O11 | 1.493 |

| angle | value (degrees) |
| --- | --- |
| C1-C2-O3 | 121.3 |
| C1-C2-N4 | 116.4 |
| O3-C2-N4 | 122.3 |
| C2-N4-C5 | 123.5 |
| N4-C5-C6 | 119.2 |
| N4-C5-S9 | 104.7 |
| C6-C5-S9 | 110.2 |
| C5-C6-O7 | 119.6 |
| C5-C6-O8 | 117.1 |
| O7-C6-O8 | 123.2 |
| C5-S9-C10 | 99.0 |
| C5-S9-O11 | 102.0 |
| C10-S9-O11 | 104.7 |

**CC(=O)N[C@H](C=O)C(=O)O**

| bond | length (Å) |
| --- | --- |
| C1-C2 | 1.500 |
| C2=O3 | 1.232 |
| C2-N4 | 1.346 |
| N4-C5 | 1.442 |
| C5-C6 | 1.517 |
| C6=O7 | 1.206 |
| C5-C8 | 1.538 |
| C8=O9 | 1.203 |
| C8-O10 | 1.323 |

| angle | value (degrees) |
| --- | --- |
| C1-C2-O3 | 121.8 |
| C1-C2-N4 | 116.9 |
| O3-C2-N4 | 121.3 |
| C2-N4-C5 | 122.4 |
| N4-C5-C6 | 108.4 |
| N4-C5-C8 | 114.3 |
| C6-C5-C8 | 108.8 |
| C5-C6-O7 | 121.8 |
| C5-C8-O9 | 121.3 |
| C5-C8-O10 | 115.4 |
| O9-C8-O10 | 123.2 |